**Bond dissociation enthalpy by substituent (calculated, gas phase, 298.15 K, ±0.02 eV)**

substituent	molecule	product	bond dissociation enthalpy (eV)
trifluoromethyl	FC(F)(F)CCCCCC(F)(F)F	[CH2]C(F)(F)F + [CH2]CCCC(F)(F)F	3.995
acetoxy	CC(=O)OCCCCCC(F)(F)F	[CH2]CCCOC(C)=O + [CH2]C(F)(F)F	4.012
chloro	FC(F)(F)CCCCCCl	[CH2]C(F)(F)F + [CH2]CCCCl	4.015
ethyl	CCCCCCCC(F)(F)F	[CH2]CCCCC + [CH2]C(F)(F)F	4.016
cyano	N#CCCCCCC(F)(F)F	[CH2]CCCC#N + [CH2]C(F)(F)F	4.017
methylsulfonyl	CS(=O)(=O)CCCCCC(F)(F)F	[CH2]CCCS(C)(=O)=O + [CH2]C(F)(F)F	4.021
acetamido	CC(=O)NCCCCCC(F)(F)F	[CH2]CCCNC(C)=O + [CH2]C(F)(F)F	4.023
acetyl	CC(=O)CCCCCC(F)(F)F	[CH2]CCCC(C)=O + [CH2]C(F)(F)F	4.024
dimethylamino	CN(C)CCCCCC(F)(F)F	[CH2]CCCN(C)C + [CH2]C(F)(F)F	4.027
mercapto	FC(F)(F)CCCCCS	[CH2]C(F)(F)F + [CH2]CCCS	4.029
fluoro	FCCCCCC(F)(F)F	[CH2]CCCF + [CH2]C(F)(F)F	4.035
H	CCCCCC(F)(F)F	[CH2]CCC + [CH2]C(F)(F)F	4.038
ethynyl	C#CCCCCCC(F)(F)F	C#CCCC[CH2] + [CH2]C(F)(F)F	4.038
methylthio	CSCCCCCC(F)(F)F	[CH2]CCCSC + [CH2]C(F)(F)F	4.040
benzyl	FC(F)(F)CCCCCCc1ccccc1	[CH2]C(F)(F)F + [CH2]CCCCc1ccccc1	4.041
tert-butyl	CC(C)(C)CCCCCC(F)(F)F	[CH2]CCCC(C)(C)C + [CH2]C(F)(F)F	4.042
hydroxymethyl	OCCCCCCC(F)(F)F	[CH2]CCCCO + [CH2]C(F)(F)F	4.044
methoxy	COCCCCCC(F)(F)F	[CH2]CCCOC + [CH2]C(F)(F)F	4.045
carbamoyl	NC(=O)CCCCCC(F)(F)F	[CH2]CCCC(N)=O + [CH2]C(F)(F)F	4.050
hydroxy	OCCCCCC(F)(F)F	[CH2]CCCO + [CH2]C(F)(F)F	4.051